Distorted molecules: computed positions (Å) and forces (eV/Å, ±0.009); atoms in the order of the SMILES, hydrogens last

COc1ccc([C@@H]2C=CC3=CC=C[C@@H]32)cc1

Energy above the relaxed shape: 0.65 eV

{"atoms": ["C", "O", "C", "C", "C", "C", "C", "C", "C", "C", "C", "C", "C", "C", "C", "C", "H", "H", "H", "H", "H", "H", "H", "H", "H", "H", "H", "H", "H", "H"],
 "positions": [[2.6, -2.4, -3.41], [2.17, -1.17, -3.1], [1.29, -0.95, -2.08], [0.79, -2.06, -1.39], [-0.18, -1.82, -0.34], [-0.54, -0.49, -0.04], [-1.53, -0.26, 1.12], [-2.73, 0.56, 0.67], [-2.68, 1.84, 1.14], [-1.45, 2.04, 1.88], [-0.48, 2.91, 2.15], [0.7, 2.22, 2.59], [0.5, 0.86, 2.6], [-0.95, 0.6, 2.26], [-0.04, 0.54, -0.76], [0.88, 0.36, -1.76], [3.1, -2.92, -2.59], [1.75, -3.05, -3.72], [3.28, -2.31, -4.25], [1.03, -3.07, -1.59], [-0.57, -2.66, 0.22], [-1.81, -1.31, 1.48], [-3.51, 0.12, 0.01], [-3.38, 2.61, 0.84], [-0.59, 3.98, 1.98], [1.66, 2.73, 2.83], [1.17, 0.13, 2.89], [-1.42, 0.32, 3.21], [-0.3, 1.55, -0.49], [1.33, 1.11, -2.34]],
 "forces": [[-0.17, -2.79, -0.85], [-0.4, 3.56, 0.37], [-0.08, -1.6, 0.1], [-2.07, 1.88, 1.99], [1.34, 0.25, -1.25], [-1.4, -2.34, 1.72], [0.17, -1.28, -0.27], [-0.36, -0.15, 0.11], [0.19, -0.1, -0.69], [-0.65, -2.77, 0.67], [-0.5, 1.59, -0.43], [1.53, -0.87, 0.45], [-1.05, 1.77, -0.67], [0.06, 1.61, -0.35], [0.91, 1.8, -0.69], [0.33, -1.91, -0.29], [0.18, 0.06, 0.25], [0.47, 0.27, 0.05], [-0.05, 0.05, 0.1], [0.47, -0.88, -0.41], [0.09, 0.38, -0.19], [0.1, 1.3, -0.36], [0.65, 0.5, 0.64], [-0.01, 0.0, 0.09], [0.34, -0.11, 0.1], [-0.95, -0.54, -0.14], [1.05, -0.96, 0.44], [-0.23, -0.01, -0.08], [-0.21, 0.18, 0.01], [0.25, 1.12, -0.41]]}

COC(=O)CCC(=O)S(C)(=O)=O

Energy above the relaxed shape: 0.30 eV

{"atoms": ["C", "O", "C", "O", "C", "C", "C", "O", "S", "C", "O", "O", "H", "H", "H", "H", "H", "H", "H", "H", "H", "H"],
 "positions": [[-3.34, -0.83, -1.89], [-2.68, -1.36, -0.77], [-1.37, -1.06, -0.82], [-0.87, -0.42, -1.7], [-0.64, -1.64, 0.36], [0.78, -1.12, 0.43], [0.82, 0.34, 0.77], [-0.11, 1.05, 1.03], [2.52, 1.03, 0.83], [2.23, 2.75, 1.06], [3.12, 0.49, 2.02], [3.13, 0.82, -0.44], [-3.07, -1.26, -2.81], [-4.46, -1.19, -1.69], [-3.39, 0.23, -1.9], [-0.64, -2.73, 0.25], [-1.2, -1.41, 1.27], [1.31, -1.25, -0.51], [1.37, -1.65, 1.2], [3.22, 3.2, 1.1], [1.68, 2.91, 1.98], [1.67, 3.13, 0.2]],
 "forces": [[-4.79, -1.76, 1.2], [0.86, 0.26, -0.12], [0.45, -0.17, 0.44], [-0.02, -0.03, 0.03], [0.06, 0.01, 0.0], [-0.02, -0.02, 0.01], [-0.02, 0.03, 0.01], [0.02, -0.02, -0.01], [0.0, -0.01, 0.09], [-0.02, -0.02, -0.02], [-0.02, 0.02, -0.05], [0.02, -0.01, -0.04], [0.79, -0.3, -0.95], [2.2, 0.82, -0.56], [0.47, 1.17, -0.04], [0.0, 0.02, 0.0], [0.0, 0.0, -0.01], [0.0, 0.0, 0.01], [0.01, 0.0, 0.0], [0.0, 0.01, 0.0], [0.0, 0.01, 0.01], [0.01, 0.0, 0.01]]}